**Calculated electron affinities of radicals (isolated molecules, 298.15 K, ±3 kJ/mol)**

radical: anion, electron affinity (kJ/mol)
COCCC(C)[O]: COCCC(C)[O-], 195
O=C(O)[CH]C(=O)c1cccc(-c2ccccc2)c1: O=C(O)[CH-]C(=O)c1cccc(-c2ccccc2)c1, 332
[O]C(=O)CC(=O)c1cccc(-c2ccccc2)c1: O=C([O-])CC(=O)c1cccc(-c2ccccc2)c1, 379